## Calculated enthalpies of isomers (isolated molecules, 298.15 K, ±0.01 eV)

### C10H17N

isomer	relative enthalpy (eV)
C=CCCN(C)/C=C/C(=C)C	0.000
C=CCCN(C)/C=C\C(=C)C	0.280

### C15H18O

isomer	relative enthalpy (eV)
C=CC/C=C\[C@@H](Cc1ccccc1)OC=C	0.044
C=CC/C=C/[C@@H](Cc1ccccc1)OC=C	0.000